## Bond dissociation enthalpies of Clc1cccc(-c2ccccc2)n1 (computed, isolated molecules, 298.15 K, ±0.02 eV)

bond: radicals formed, bond dissociation enthalpy (eV)
C-Cl: chlorine atom ([Cl]) + [c]1cccc(-c2ccccc2)n1, 4.021
C-H: Clc1cccc(-c2[c]cccc2)n1 + hydrogen atom ([H]), 4.830
C-H: Clc1c[c]cc(-c2ccccc2)n1 + hydrogen atom ([H]), 4.878
C-H: Clc1cc[c]c(-c2ccccc2)n1 + hydrogen atom ([H]), 4.887
C-H: Clc1cccc(-c2c[c]ccc2)n1 + hydrogen atom ([H]), 4.891
C-H: Clc1cccc(-c2cc[c]cc2)n1 + hydrogen atom ([H]), 4.897
C-H: Clc1[c]ccc(-c2ccccc2)n1 + hydrogen atom ([H]), 4.986
C-C: Clc1ccc[c]n1 + phenyl radical ([c]1ccccc1), 5.003